# Electron affinities of radicals, calculated (gas phase, 298.15 K, ±2 kJ/mol)

radical: anion, electron affinity (kJ/mol)
O=C1[CH]C(C2CC2)CCN1Br: O=C1[CH-]C(C2CC2)CCN1Br, 187
O=C1C[C](C(=O)O)CCN1: O=C1C[C-](C(=O)O)CCN1, 189
O=C1[CH]C(C(F)(F)F)CCN1C1CC1: O=C1[CH-]C(C(F)(F)F)CCN1C1CC1, 189
O=C1[CH]C(C(F)(F)F)CCN1Cc1ccccc1: O=C1[CH-]C(C(F)(F)F)CCN1Cc1ccccc1, 197
O=C1[CH]C(C(F)(F)F)CCN1CO: O=C1[CH-]C(C(F)(F)F)CCN1CO, 217
O=C1[CH]C(C(=O)O)CCN1: O=C1[CH-]C(C(=O)O)CCN1, 221
O=C1CC(C(F)(F)F)CCN1[S]: O=C1CC(C(F)(F)F)CCN1[S-], 222
[O]CN1CCC(C(F)(F)F)CC1=O: O=C1CC(C(F)(F)F)CCN1C[O-], 262
O=C1[CH]C(C(F)(F)F)CCN1[N+](=O)[O-]: O=C1[CH-]C(C(F)(F)F)CCN1[N+](=O)[O-], 267
O=C1CC(C(=O)O)CC[N]1: O=C1CC(C(=O)O)CC[N-]1, 286
[O]C(=O)C1CCNC(=O)C1: O=C1CC(C(=O)[O-])CCN1, 365